Computed isomers (isolated molecules, 298.15 K, from a machine-learned potential, ±0.01 eV):

C5H7NO3S

isomer	relative enthalpy (eV)
C=C(/C=C\[N+](=O)[O-])[S@@](C)=O	0.216
C=C(/C=C/[N+](=O)[O-])[S@@](C)=O	0.000

C9H15BrF4NO2P

isomer	relative enthalpy (eV)
CO[C@@H]1[C@@](F)(Br)CCN[C@]1([P@](C)CO)C(F)(F)F	0.066
CO[C@@H]1[C@@](F)(Br)CCN[C@@]1([P@](C)CO)C(F)(F)F	0.009
CO[C@@H]1[C@@](F)(Br)CCN[C@]1([P@@](C)CO)C(F)(F)F	0.000